## Vibrations of COC(=O)c1cccnc1[N+](=O)[O-], C7H6N2O4 (calculated, isolated molecules, harmonic)

Harmonic vibrations (cm^-1): 16, 82, 94, 113, 139, 149, 203, 237, 300, 337, 362, 414, 426, 514, 590, 648, 734, 737, 764, 810, 839, 844, 882, 986, 1001, 1015, 1079, 1109, 1157, 1186, 1199, 1230, 1252, 1306, 1350, 1414, 1461, 1477, 1497, 1498, 1506, 1615, 1618, 1645, 1787, 3072, 3158, 3192, 3195, 3210, 3224
Zero-point energy: 351 kJ/mol
Entropy at 298.15 K (vibrations below 60 cm^-1 counted as 60): 444.3 J/(mol K)
Rotational constants (GHz): 1.172, 0.790, 0.515